# Computed conformers (gas phase, atoms numbered as in the SMILES, hydrogens last, ±0.4 kJ/mol)

## C=C(/C=C\c1ccncc1)C(=O)O

| conformer | shape | energy above the lowest (kJ/mol) |
| --- | --- | --- |
| 1 | C1-C2-C3-C4 -40°; C3-C4-C5-C6 -48°; C1-C2-C11-O12 -176°; C2-C11-O13-H22 -180° | 0.00 |
| 2 | C1-C2-C3-C4 145°; C3-C4-C5-C6 -37°; C1-C2-C11-O12 -30°; C2-C11-O13-H22 -180° | 1.67 |
| 3 | C1-C2-C3-C4 -144°; C3-C4-C5-C6 39°; C1-C2-C11-O12 -151°; C2-C11-O13-H22 -177° | 2.55 |
| 4 | C1-C2-C3-C4 -141°; C3-C4-C5-C6 -150°; C1-C2-C11-O12 25°; C2-C11-O13-H22 -5° | 14.93 |
| 5 | C1-C2-C3-C4 -68°; C3-C4-C5-C6 -34°; C1-C2-C11-O12 -9°; C2-C11-O13-H22 -2° | 21.05 |

## Clc1ccc([C@H]2OCOO2)cc1

| conformer | shape | energy above the lowest (kJ/mol) |
| --- | --- | --- |
| 1 | C4-C5-C6-O7 143° | 0.00 |
| 2 | C4-C5-C6-O7 -161° | 3.51 |

## O=C(C[C@H]1CO1)CC(F)(F)F

| conformer | shape | energy above the lowest (kJ/mol) |
| --- | --- | --- |
| 1 | O1-C2-C3-C4 -96°; C2-C3-C4-C5 -141°; O1-C2-C7-C8 -101°; C2-C7-C8-F9 178° | 0.00 |
| 2 | O1-C2-C3-C4 87°; C2-C3-C4-C5 -38°; O1-C2-C7-C8 100°; C2-C7-C8-F9 -177° | 0.91 |
| 3 | O1-C2-C3-C4 -99°; C2-C3-C4-C5 -145°; O1-C2-C7-C8 6°; C2-C7-C8-F9 178° | 1.83 |
| 4 | O1-C2-C3-C4 -5°; C2-C3-C4-C5 98°; O1-C2-C7-C8 -133°; C2-C7-C8-F9 -70° | 3.06 |

## CC(C)[C@H]1C[C@H](C(F)F)[C@@H]2CNCC[C@@H]2CO1

| conformer | shape | energy above the lowest (kJ/mol) |
| --- | --- | --- |
| 1 | C1-C2-C4-C5 169°; C5-C6-C7-F8 62°; C6 on C10 axial; C16 on C15 equatorial | 0.00 |
| 2 | C1-C2-C4-C5 171°; C5-C6-C7-F8 167°; C6 on C10 axial; C16 on C15 equatorial | 7.55 |
| 3 | C1-C2-C4-C5 171°; C5-C6-C7-F8 -71°; C6 on C10 axial; C16 on C15 equatorial | 14.07 |
| 4 | C1-C2-C4-C5 -177°; C5-C6-C7-F8 65° | 17.54 |
| 5 | C1-C2-C4-C5 175°; C5-C6-C7-F8 62° | 19.14 |